Geometry, computed (isolated molecules, Å, at the energy minimum)

25
C10H9NO4S
H -2.177 -0.967 -2.058
H -1.646 -0.125 -4.494
H -2.311 -1.542 2.270
H 0.805 0.801 -4.673
O -1.286 0.751 3.066
C -0.947 -0.078 -3.674
C -0.187 -0.366 -1.497
C -1.209 -1.567 0.479
C -1.096 0.160 2.035
C 1.035 1.292 1.307
C -0.111 -0.635 -0.029
H 0.805 2.186 1.887
H 0.823 -1.148 0.214
H 1.628 1.615 0.450
C -1.240 -0.523 -2.354
C 0.321 0.408 -3.795
O -1.609 -2.582 -0.027
N -1.663 -1.047 1.678
O 3.008 1.018 2.567
C 1.884 0.400 2.171
H -0.851 1.353 0.324
H 3.488 0.390 3.122
S 1.169 0.320 -2.310
O 1.611 -0.731 2.482
C -0.246 0.617 0.860

Structure: O=C(O)C[C@@H]1C(=O)NC(=O)[C@H]1c1cccs1

23
C8H13ClO
H 0.660 -1.969 -0.869
H 2.355 1.756 1.447
H 2.242 -0.283 -0.214
C 1.205 0.011 -0.332
C -2.137 -2.333 0.383
H -1.202 -0.873 1.529
C 0.852 1.446 -0.080
H -2.703 -1.538 -1.507
H 1.014 2.899 1.520
H 0.794 1.239 2.085
H 2.598 2.234 -1.088
H 1.280 3.395 -0.930
C 1.513 2.347 -1.121
H -1.314 -2.624 -1.559
C 1.275 1.858 1.328
H -2.091 -2.208 2.479
H -0.231 1.550 -0.168
C 0.354 -0.941 -0.706
Cl -3.088 -3.784 0.320
C -1.793 -1.776 1.537
C -1.790 -1.823 -0.986
O -0.969 -0.680 -0.942
H 1.178 2.096 -2.126

Structure: C=C(Cl)CO/C=C\C(C)C